Computed positions (bohr), relaxed positions (bohr), forces (hartree/bohr, ±0.00018) and work on the way back, half of force times distance (hartree), distorted molecules. Atoms in the order of the SMILES, hydrogens last

# C[S@](=O)/C=C/OCN

{"atoms": ["C", "S", "O", "C", "C", "O", "C", "N", "H", "H", "H", "H", "H", "H", "H", "H", "H"],
 "positions": [[-4.659, -2.61, 2.527], [-2.136, -0.827, 4.074], [-3.263, 1.242, 5.215], [-0.616, 0.155, 1.319], [1.9, -0.359, 1.136], [3.464, 0.148, -0.714], [2.386, 1.535, -2.896], [4.228, 2.003, -4.719], [-5.944, -3.202, 4.013], [-3.847, -4.094, 1.527], [-5.636, -1.32, 1.322], [-1.589, 1.193, 0.007], [2.867, -1.446, 2.638], [1.62, 3.301, -2.119], [0.797, 0.381, -3.614], [5.009, 0.392, -5.456], [5.643, 3.115, -4.123]],
 "relaxed_positions": [[-4.656, -2.54, 2.548], [-2.129, -0.862, 4.079], [-3.321, 1.384, 5.25], [-0.581, 0.102, 1.301], [1.893, -0.409, 1.12], [3.47, 0.198, -0.763], [2.375, 1.563, -2.861], [4.199, 2.046, -4.752], [-5.917, -3.203, 4.029], [-3.884, -4.123, 1.491], [-5.65, -1.228, 1.312], [-1.671, 1.185, -0.048], [2.852, -1.442, 2.6], [1.613, 3.335, -2.139], [0.843, 0.414, -3.627], [4.949, 0.431, -5.434], [5.61, 3.152, -4.104]],
 "forces": [[-0.0003, 0.0284, 0.0267], [0.0477, -0.1031, -0.0487], [-0.0553, 0.0992, 0.0558], [0.0458, -0.0256, 0.0204], [-0.0209, -0.0155, 0.0273], [0.0073, 0.0121, -0.0259], [-0.0101, -0.0049, 0.019], [0.0081, -0.0131, -0.0162], [0.0015, -0.0043, 0.0009], [0.0111, -0.0283, -0.0164], [-0.0069, 0.0085, -0.0109], [-0.0255, 0.0241, -0.0303], [-0.009, 0.0084, -0.0079], [0.0032, -0.0036, -0.004], [0.0105, 0.0043, 0.0008], [-0.0079, 0.0096, 0.0053], [0.0008, 0.0038, 0.0041]],
 "work": [[0.0013], [0.0018], [0.0096], [0.0013], [0.0002], [0.001], [0.0003], [-0.0001], [0.0], [0.0005], [0.0005], [0.0018], [0.0002], [0.0], [0.0003], [0.0005], [0.0001]]}

Sum of the work: 0.0193 hartree. Energy above the relaxed shape: 0.0180 hartree

# C=C[C@H](S/C=C\B(O)O)C1CCC1

{"atoms": ["C", "C", "C", "S", "C", "C", "B", "O", "O", "C", "C", "C", "C", "H", "H", "H", "H", "H", "H", "H", "H", "H", "H", "H", "H", "H", "H", "H"],
 "positions": [[-1.796, -4.32, 0.035], [-0.618, -2.212, 0.059], [-0.838, 0.037, 1.803], [-1.12, 2.776, -0.429], [-3.241, 1.844, -2.753], [-3.141, 2.249, -5.259], [-1.044, 3.511, -6.817], [1.163, 3.728, -6.161], [-1.509, 3.622, -9.126], [0.471, 0.635, 3.454], [0.902, -1.744, 5.603], [3.73, -2.266, 4.583], [3.267, 0.472, 3.32], [-1.671, -6.215, -1.29], [-3.884, -4.483, 1.14], [1.323, -2.187, -0.429], [-3.096, -0.302, 2.369], [-4.84, 1.023, -1.718], [-5.075, 2.113, -6.614], [1.652, 2.903, -4.206], [0.286, 4.356, -9.984], [0.228, 2.234, 4.541], [0.793, -1.019, 7.812], [-0.299, -3.527, 5.422], [4.94, -2.329, 6.094], [3.658, -3.897, 3.107], [4.389, 1.985, 4.138], [4.526, 0.228, 0.999]],
 "relaxed_positions": [[-2.043, -4.348, -0.025], [-0.461, -2.402, 0.187], [-1.086, -0.036, 1.59], [-1.015, 2.686, -0.541], [-3.345, 1.795, -2.732], [-3.223, 2.243, -5.224], [-0.938, 3.308, -6.766], [1.422, 3.708, -5.822], [-1.357, 3.795, -9.261], [0.686, 0.588, 3.781], [1.029, -1.613, 5.683], [3.675, -2.138, 4.556], [3.552, 0.439, 3.183], [-1.532, -6.029, -1.064], [-3.898, -4.299, 0.839], [1.375, -2.471, -0.721], [-3.011, -0.168, 2.325], [-5.002, 0.94, -1.881], [-4.903, 1.748, -6.291], [1.537, 3.29, -4.053], [0.145, 4.411, -10.067], [0.064, 2.368, 4.609], [1.118, -0.938, 7.623], [-0.347, -3.139, 5.567], [5.212, -2.397, 5.893], [3.656, -3.725, 3.25], [4.602, 1.903, 4.172], [4.089, 0.483, 1.197]],
 "forces": [[-0.1254, -0.1045, -0.0058], [0.0841, 0.0395, 0.0364], [-0.3979, -0.1261, -0.3631], [0.0245, 0.0206, -0.0122], [-0.0254, -0.0139, 0.0085], [-0.0702, 0.0139, -0.0167], [-0.1062, -0.0586, 0.0668], [0.1988, -0.0119, 0.1518], [0.041, 0.0601, -0.1801], [0.2973, 0.038, 0.3823], [-0.0076, -0.0136, 0.0362], [-0.0901, 0.0326, -0.048], [0.1228, -0.0476, -0.0879], [0.0129, 0.0578, 0.0355], [0.0575, 0.0083, -0.0278], [0.0182, -0.0044, -0.0331], [0.0469, 0.0165, -0.002], [-0.0021, -0.0012, -0.0159], [0.0502, -0.0083, 0.047], [-0.028, 0.0436, -0.0824], [-0.0792, -0.033, 0.03], [-0.0279, 0.0387, 0.0154], [0.0045, -0.016, -0.0607], [0.0054, 0.0312, 0.0009], [0.0392, -0.0093, 0.0259], [0.0097, 0.0307, 0.0325], [-0.0071, 0.0001, 0.006], [-0.0458, 0.017, 0.0605]],
 "work": [[0.0171], [0.0052], [0.0926], [0.001], [0.0018], [0.0025], [0.002], [0.0516], [0.0205], [0.0936], [0.0001], [0.0052], [0.0243], [0.0103], [0.0045], [0.0059], [0.0031], [0.0015], [0.0134], [0.0037], [0.0034], [0.0054], [0.0058], [0.006], [0.003], [0.005], [-0.0007], [0.0182]]}

Sum of the work: 0.4062 hartree. Energy above the relaxed shape: 0.3795 hartree